# Calculated enthalpies of homolysis (gas phase, 298.15 K, some bonds left out, ±0.5 kcal/mol)

## C=Cc1ccc(C(F)(F)F)nc1

bond: radicals formed, enthalpy of homolysis (kcal/mol)
C-F: C=Cc1ccc([C](F)F)nc1 + [F], 117.3
C-C: [CH]=C + FC(F)(F)c1cc[c]cn1, 117.1
C-H: C=Cc1c[c]c(C(F)(F)F)nc1 + [H], 114.3
C-H: C=Cc1[c]cc(C(F)(F)F)nc1 + [H], 112.3
C-H: [CH]=Cc1ccc(C(F)(F)F)nc1 + [H], 111.1
C-H: C=Cc1[c]nc(C(F)(F)F)cc1 + [H], 107.1
C-C: C=Cc1cc[c]nc1 + F[C](F)F, 104.6
C-H: C=[C]c1ccc(C(F)(F)F)nc1 + [H], 103.1

## CC(C)(C)c1ccccc1CC12COCCC1CCS2

C-H: CC(C)(C)c1c[c]ccc1CC12COCCC1CCS2 + [H], 112.5
C-H: CC(C)(C)c1cc[c]cc1CC12COCCC1CCS2 + [H], 111.9
C-H: CC(C)(C)c1[c]cccc1CC12COCCC1CCS2 + [H], 109.2
C-H: CC(C)(C)c1ccc[c]c1CC12COCCC1CCS2 + [H], 108.6
C-H: CC(C)(C)c1ccccc1CC12COC[CH]C1CCS2 + [H], 98.5
C-H: CC(C)(C)c1ccccc1CC12COCCC1[CH]CS2 + [H], 97.8
C-H: [CH2]C(C)(C)c1ccccc1CC12COCCC1CCS2 + [H], 97.1
C-H: CC(C)(C)c1ccccc1CC12CO[CH]CC1CCS2 + [H], 96.6
C-H: CC(C)(C)c1ccccc1CC12COCC[C]1CCS2 + [H], 95.0
C-H: CC(C)(C)c1ccccc1CC12[CH]OCCC1CCS2 + [H], 92.9
C-C: CC(C)(C)c1[c]cccc1 + [CH2]C12COCCC1CCS2, 90.9
C-H: CC(C)(C)c1ccccc1CC12COCCC1C[CH]S2 + [H], 90.1
C-C: C[C](C)C + [c]1ccccc1CC12COCCC1CCS2, 87.4
C-H: CC(C)(C)c1ccccc1[CH]C12COCCC1CCS2 + [H], 85.1
C-C: [CH3] + C[C](C)c1ccccc1CC12COCCC1CCS2, 71.4
C-C: [CH2]c1ccccc1C(C)(C)C + C1CC2CCS[C]2CO1, 65.3

## CC(=O)ON=CS(C)=O

C-H: CC(=O)ON=[C]S(C)=O + [H], 102.5
C-H: [CH2]S(=O)C=NOC(C)=O + [H], 101.6
C-H: [CH2]C(=O)ON=CS(C)=O + [H], 99.0
C-C: [CH3] + CS(=O)C=NO[C]=O, 93.7
C-O: C[C]=O + CS(=O)C=N[O], 70.7
C-S: [CH]=NOC(C)=O + C[S]=O, 54.4
C-S: CC(=O)ON=C[S]=O + [CH3], 51.3

## NCC(=O)C(=O)c1ccncc1

C-H: NCC(=O)C(=O)c1[c]cncc1 + [H], 113.0
C-H: NCC(=O)C(=O)c1c[c]ncc1 + [H], 107.8
N-H: [NH]CC(=O)C(=O)c1ccncc1 + [H], 100.9
C-C: NCC(=O)[C]=O + [c]1ccncc1, 93.9
C-N: [NH2] + [CH2]C(=O)C(=O)c1ccncc1, 79.0
C-C: [CH2]N + O=[C]C(=O)c1ccncc1, 74.8
C-C: NC[C]=O + O=[C]c1ccncc1, 72.2
C-H: N[CH]C(=O)C(=O)c1ccncc1 + [H], 70.9

## OCCc1ncon1

C-H: OCCc1n[c]on1 + [H], 119.1
C-C: [CH2]CO + [c]1ncon1, 114.8
O-H: [O]CCc1ncon1 + [H], 107.2
C-O: [OH] + [CH2]Cc1ncon1, 96.4
C-H: O[CH]Cc1ncon1 + [H], 94.8
C-H: OC[CH]c1ncon1 + [H], 92.9
C-C: [CH2]O + [CH2]c1ncon1, 80.3

## c1ccc(OCC2NC3CCCNC3O2)nc1

C-H: [c]1cccnc1OCC1NC2CCCNC2O1 + [H], 114.9
C-H: [c]1ccc(OCC2NC3CCCNC3O2)nc1 + [H], 114.9
C-H: [c]1ccnc(OCC2NC3CCCNC3O2)c1 + [H], 110.2
C-H: [c]1cccc(OCC2NC3CCCNC3O2)n1 + [H], 108.1
C-O: [c]1ccccn1 + [O]CC1NC2CCCNC2O1, 105.8
C-H: [CH]1CCNC2OC(COc3ccccn3)NC12 + [H], 98.6
C-H: [CH](Oc1ccccn1)C1NC2CCCNC2O1 + [H], 97.0
C-H: [CH]1CNC2OC(COc3ccccn3)NC2C1 + [H], 96.4
C-H: c1ccc(OCC2N[C]3CCCNC3O2)nc1 + [H], 95.1
N-H: c1ccc(OCC2[N]C3CCCNC3O2)nc1 + [H], 95.0
N-H: c1ccc(OCC2NC3CCC[N]C3O2)nc1 + [H], 94.3
C-H: c1ccc(OCC2NC3CCCN[C]3O2)nc1 + [H], 92.8
C-H: [CH]1CCC2NC(COc3ccccn3)OC2N1 + [H], 90.4
C-H: c1ccc(OC[C]2NC3CCCNC3O2)nc1 + [H], 90.2
C-C: [CH2]Oc1ccccn1 + [CH]1NC2CCCNC2O1, 82.5
C-O: [O]c1ccccn1 + [CH2]C1NC2CCCNC2O1, 74.1